# Calculated geometry (isolated molecules, Å, at the energy minimum)

## Nc1cn[nH]c1/C=N\O, C4H6N4O

15
C4H6N4O
H 1.2846 2.1033 -1.9336
H 0.3986 3.1035 0.4237
N 0.3951 -0.7878 -1.1119
C 0.0100 -0.1682 0.0412
C 0.3221 1.1756 -0.1377
C -0.5546 -0.7912 1.2095
H -0.7854 2.2489 1.1700
H -1.0329 -3.6490 0.5277
H 0.2918 -1.7652 -1.3116
C 0.8992 1.2421 -1.4150
O -0.7157 -2.7879 0.2489
H -0.6898 -0.1593 2.0776
N 0.1527 2.2027 0.8024
N 0.9410 0.0396 -1.9943
N -0.9168 -2.0071 1.4030

Rotational constants (GHz): 3.070, 1.329, 0.930

## N#Cc1c(C(=O)Nc2ccnnc2)cnnc1Cc1ccccc1, C17H12N6O

36
C17H12N6O
C -2.6560 3.9720 3.8426
O 0.6191 3.4942 1.2251
H -0.8085 4.2599 2.7543
C -0.8588 0.1363 -0.9936
N -3.7310 3.2420 4.1155
H -3.1848 0.7390 2.1140
C 1.3869 0.0734 -1.9540
C 2.2838 2.0053 -0.3594
H -2.5877 4.9004 4.3923
H -1.2657 0.9814 0.9521
H 2.7019 2.7906 0.2522
C -2.9842 1.6888 2.5969
N -0.9675 1.8665 1.3285
H 1.6936 -1.0695 -3.6876
N 2.6479 0.4830 -2.0420
H -0.0109 -0.8716 -3.2672
C -1.6581 3.6246 2.9317
H 3.1577 -4.4407 -0.5138
C 2.1988 -2.8611 -1.5968
N -3.8908 2.0801 3.4757
C 1.0009 -2.3748 -2.1235
C 1.0535 -4.8044 -0.7479
C -1.8316 2.4218 2.2772
C 0.1780 2.4265 0.8497
C -0.1673 -3.1122 -1.9526
C 0.4847 0.6331 -1.0244
C 2.2247 -4.0702 -0.9141
C 0.9848 -1.0531 -2.8616
H 1.0744 -5.7449 -0.2162
H -1.1008 -2.7376 -2.3513
H 3.1093 -2.2896 -1.7267
N -1.9440 -0.2660 -0.9349
C 0.9420 1.6424 -0.1899
N 3.1014 1.4471 -1.2393
C -0.1414 -4.3242 -1.2684
H -1.0546 -4.8883 -1.1428

Rotational constants (GHz): 0.424, 0.131, 0.109

## CC(C)(C)c1ccc([N+](=O)[O-])nn1, C8H11N3O2

24
C8H11N3O2
N 0.7419 -1.1777 0.3735
C 1.6443 1.2379 1.3463
O 3.9511 -1.1196 2.6796
H -2.1648 1.5838 -0.2388
H -0.1699 -1.8367 -1.9443
H 2.0502 2.1465 1.7599
H -2.9720 -1.3295 -0.7561
C -1.8016 1.0932 -1.1427
N 3.4403 -0.0418 2.4649
H -1.1388 1.7797 -1.6711
H -2.4487 -0.7155 0.8160
H 0.0036 2.1052 0.2857
H -1.6385 -2.1169 0.1050
C -2.1041 -1.1597 -0.1186
H -1.5162 -1.0515 -2.7875
C -0.6549 -0.8833 -2.1406
C 2.2338 0.0104 1.6042
H 0.0484 -0.2387 -2.6694
C 0.5284 1.1982 0.5402
H -2.6615 0.9059 -1.7847
C 0.0974 -0.0447 0.0632
N 1.8171 -1.1494 1.1495
O 3.8296 1.0371 2.8979
C -1.1148 -0.2329 -0.8321

Rotational constants (GHz): 2.184, 0.423, 0.384